Reaction energies, calculated (isolated molecules, 298.15 K, from a machine-learned potential, ±0.7 kcal/mol)

{"reaction": "CC (ethane) + CCc1nc(C(C)C)c[nH]1 → CC(C)c1c[nH]c(C(C)C)n1 + C (methane)", "type": "reverse of the exchange of groups with methane", "delta_h_kcal_per_mol": -4.3}
{"reaction": "CC(C)c1nc(C(C)CCl)c[nH]1 + Cl (hydrogen chloride) → CC(C)c1c[nH]c(C(C)C)n1 + ClCl (chlorine)", "type": "reverse of the chlorination of a saturated carbon", "delta_h_kcal_per_mol": 29.5}
{"reaction": "CC(C)c1nc(C(C)(C)Cl)c[nH]1 + Cl (hydrogen chloride) → CC(C)c1c[nH]c(C(C)C)n1 + ClCl (chlorine)", "type": "reverse of the chlorination of a saturated carbon", "delta_h_kcal_per_mol": 33.1}
{"reaction": "CC(C)c1nc(C(C)C)c([N+](=O)[O-])[nH]1 + O (water) → CC(C)c1c[nH]c(C(C)C)n1 + O[N+](=O)[O-] (nitric acid)", "type": "reverse of the nitration of the aromatic ring with nitric acid", "delta_h_kcal_per_mol": 30.6}
{"reaction": "CCC (propane) + Cc1nc(C(C)C)c[nH]1 → CC(C)c1c[nH]c(C(C)C)n1 + C (methane)", "type": "reverse of the exchange of groups with methane", "delta_h_kcal_per_mol": -4.1}
{"reaction": "CC(C)c1nc(C(C)C)c(Cl)[nH]1 + Cl (hydrogen chloride) → CC(C)c1c[nH]c(C(C)C)n1 + ClCl (chlorine)", "type": "reverse of the chlorination of the aromatic ring", "delta_h_kcal_per_mol": 26.9}
{"reaction": "NCCCCc1cccc(S)c1 → NCCC=Cc1cccc(S)c1 + [H][H] (hydrogen)", "type": "reverse of the hydrogenation of the C=C bond", "delta_h_kcal_per_mol": 25.4}
{"reaction": "NCCC1CC=CCC1c1cccc(S)c1 → NCCC=Cc1cccc(S)c1 + C=CC=C (1,3-butadiene)", "type": "reverse of the Diels-Alder reaction with 1,3-butadiene", "delta_h_kcal_per_mol": 36.6}
{"reaction": "NCCC(Cl)Cc1cccc(S)c1 → NCCC=Cc1cccc(S)c1 + Cl (hydrogen chloride)", "type": "reverse of the addition of hydrogen chloride to the C=C bond", "delta_h_kcal_per_mol": 14.0}
{"reaction": "NCCC=Cc1ccc([N+](=O)[O-])c(S)c1 + O (water) → NCCC=Cc1cccc(S)c1 + O[N+](=O)[O-] (nitric acid)", "type": "reverse of the nitration of the aromatic ring with nitric acid", "delta_h_kcal_per_mol": 27.7}
{"reaction": "NCCC(Br)C(Br)c1cccc(S)c1 → NCCC=Cc1cccc(S)c1 + BrBr (bromine)", "type": "reverse of the addition of bromine to the C=C bond", "delta_h_kcal_per_mol": 26.3}
{"reaction": "NCCC=Cc1ccc(Cl)c(S)c1 + Cl (hydrogen chloride) → NCCC=Cc1cccc(S)c1 + ClCl (chlorine)", "type": "reverse of the chlorination of the aromatic ring", "delta_h_kcal_per_mol": 29.4}
{"reaction": "NCCC=Cc1cc(S)ccc1[N+](=O)[O-] + O (water) → NCCC=Cc1cccc(S)c1 + O[N+](=O)[O-] (nitric acid)", "type": "reverse of the nitration of the aromatic ring with nitric acid", "delta_h_kcal_per_mol": 26.3}
{"reaction": "NCCC(O)Cc1cccc(S)c1 → NCCC=Cc1cccc(S)c1 + O (water)", "type": "reverse of the addition of water to the C=C bond", "delta_h_kcal_per_mol": 9.1}